Calculated bond lengths and angles (isolated molecules, atoms numbered as in the SMILES, hydrogens last)

CC(=O)[C@@H](O)OC(=O)[C@@]1(Cl)CCNC1

{"bond": "C1-C2", "length_angstrom": 1.495}
{"bond": "C2=O3", "length_angstrom": 1.210}
{"bond": "C2-C4", "length_angstrom": 1.533}
{"bond": "C4-O5", "length_angstrom": 1.366}
{"bond": "C4-O6", "length_angstrom": 1.441}
{"bond": "O6-C7", "length_angstrom": 1.349}
{"bond": "C7=O8", "length_angstrom": 1.199}
{"bond": "C7-C9", "length_angstrom": 1.513}
{"bond": "C9-Cl10", "length_angstrom": 1.803}
{"bond": "C9-C11", "length_angstrom": 1.520}
{"bond": "C11-C12", "length_angstrom": 1.547}
{"bond": "C12-N13", "length_angstrom": 1.478}
{"bond": "N13-C14", "length_angstrom": 1.453}
{"bond": "C14-C9", "length_angstrom": 1.534}
{"bond": "C1-H15", "length_angstrom": 1.090}
{"bond": "C1-H16", "length_angstrom": 1.090}
{"bond": "C1-H17", "length_angstrom": 1.085}
{"bond": "C4-H18", "length_angstrom": 1.089}
{"bond": "O5-H19", "length_angstrom": 0.969}
{"bond": "C11-H20", "length_angstrom": 1.086}
{"bond": "C11-H21", "length_angstrom": 1.089}
{"bond": "C12-H22", "length_angstrom": 1.088}
{"bond": "C12-H23", "length_angstrom": 1.089}
{"bond": "N13-H24", "length_angstrom": 1.011}
{"bond": "C14-H25", "length_angstrom": 1.094}
{"bond": "C14-H26", "length_angstrom": 1.086}

{"angle": "C1-C2-O3", "value_degrees": 124.4}
{"angle": "C1-C2-C4", "value_degrees": 117.4}
{"angle": "O3-C2-C4", "value_degrees": 118.1}
{"angle": "C2-C4-O5", "value_degrees": 111.3}
{"angle": "C2-C4-O6", "value_degrees": 103.2}
{"angle": "O5-C4-O6", "value_degrees": 111.6}
{"angle": "C4-O6-C7", "value_degrees": 116.0}
{"angle": "O6-C7-O8", "value_degrees": 124.7}
{"angle": "O6-C7-C9", "value_degrees": 110.4}
{"angle": "O8-C7-C9", "value_degrees": 124.9}
{"angle": "C7-C9-Cl10", "value_degrees": 107.5}
{"angle": "C7-C9-C11", "value_degrees": 114.5}
{"angle": "C7-C9-C14", "value_degrees": 114.1}
{"angle": "Cl10-C9-C11", "value_degrees": 109.7}

CC(=O)[C@@H](O)O[C@@H]1OC[C@@H](NN)C[C@H]1CCN

{"bond": "C1-C2", "length_angstrom": 1.495}
{"bond": "C2=O3", "length_angstrom": 1.211}
{"bond": "C2-C4", "length_angstrom": 1.531}
{"bond": "C4-O5", "length_angstrom": 1.381}
{"bond": "C4-O6", "length_angstrom": 1.413}
{"bond": "O6-C7", "length_angstrom": 1.398}
{"bond": "C7-O8", "length_angstrom": 1.415}
{"bond": "O8-C9", "length_angstrom": 1.419}
{"bond": "C9-C10", "length_angstrom": 1.524}
{"bond": "C10-N11", "length_angstrom": 1.460}
{"bond": "N11-N12", "length_angstrom": 1.432}
{"bond": "C10-C13", "length_angstrom": 1.520}
{"bond": "C13-C14", "length_angstrom": 1.528}
{"bond": "C14-C15", "length_angstrom": 1.527}
{"bond": "C15-C16", "length_angstrom": 1.521}
{"bond": "C16-N17", "length_angstrom": 1.463}
{"bond": "C14-C7", "length_angstrom": 1.516}
{"bond": "C1-H18", "length_angstrom": 1.090}
{"bond": "C1-H19", "length_angstrom": 1.085}
{"bond": "C1-H20", "length_angstrom": 1.089}
{"bond": "C4-H21", "length_angstrom": 1.092}
{"bond": "O5-H22", "length_angstrom": 0.968}
{"bond": "C7-H23", "length_angstrom": 1.101}
{"bond": "C9-H24", "length_angstrom": 1.090}
{"bond": "C9-H25", "length_angstrom": 1.096}
{"bond": "C10-H26", "length_angstrom": 1.093}
{"bond": "N11-H27", "length_angstrom": 1.013}
{"bond": "N12-H28", "length_angstrom": 1.013}
{"bond": "N12-H29", "length_angstrom": 1.009}
{"bond": "C13-H30", "length_angstrom": 1.089}
{"bond": "C13-H31", "length_angstrom": 1.094}
{"bond": "C14-H32", "length_angstrom": 1.092}
{"bond": "C15-H33", "length_angstrom": 1.092}
{"bond": "C15-H34", "length_angstrom": 1.094}
{"bond": "C16-H35", "length_angstrom": 1.096}
{"bond": "C16-H36", "length_angstrom": 1.090}
{"bond": "N17-H37", "length_angstrom": 1.012}
{"bond": "N17-H38", "length_angstrom": 1.011}

{"angle": "C1-C2-O3", "value_degrees": 124.1}
{"angle": "C1-C2-C4", "value_degrees": 117.2}
{"angle": "O3-C2-C4", "value_degrees": 118.7}
{"angle": "C2-C4-O5", "value_degrees": 110.9}
{"angle": "C2-C4-O6", "value_degrees": 103.9}
{"angle": "O5-C4-O6", "value_degrees": 112.9}
{"angle": "C4-O6-C7", "value_degrees": 113.2}
{"angle": "O6-C7-O8", "value_degrees": 106.8}
{"angle": "O6-C7-C14", "value_degrees": 109.1}
{"angle": "O8-C7-C14", "value_degrees": 111.7}
{"angle": "C7-O8-C9", "value_degrees": 111.1}
{"angle": "O8-C9-C10", "value_degrees": 110.6}
{"angle": "C9-C10-N11", "value_degrees": 114.0}
{"angle": "C9-C10-C13", "value_degrees": 109.6}

CC(=O)[C@@H](O)O[C@@H]1OC[C@H](NN)C[C@@H]1CCN

{"bond": "C1-C2", "length_angstrom": 1.497}
{"bond": "C2=O3", "length_angstrom": 1.211}
{"bond": "C2-C4", "length_angstrom": 1.531}
{"bond": "C4-O5", "length_angstrom": 1.379}
{"bond": "C4-O6", "length_angstrom": 1.414}
{"bond": "O6-C7", "length_angstrom": 1.417}
{"bond": "C7-O8", "length_angstrom": 1.405}
{"bond": "O8-C9", "length_angstrom": 1.426}
{"bond": "C9-C10", "length_angstrom": 1.519}
{"bond": "C10-N11", "length_angstrom": 1.455}
{"bond": "N11-N12", "length_angstrom": 1.430}
{"bond": "C10-C13", "length_angstrom": 1.520}
{"bond": "C13-C14", "length_angstrom": 1.526}
{"bond": "C14-C15", "length_angstrom": 1.535}
{"bond": "C15-C16", "length_angstrom": 1.520}
{"bond": "C16-N17", "length_angstrom": 1.463}
{"bond": "C14-C7", "length_angstrom": 1.524}
{"bond": "C1-H18", "length_angstrom": 1.085}
{"bond": "C1-H19", "length_angstrom": 1.090}
{"bond": "C1-H20", "length_angstrom": 1.090}
{"bond": "C4-H21", "length_angstrom": 1.093}
{"bond": "O5-H22", "length_angstrom": 0.967}
{"bond": "C7-H23", "length_angstrom": 1.090}
{"bond": "C9-H24", "length_angstrom": 1.093}
{"bond": "C9-H25", "length_angstrom": 1.085}
{"bond": "C10-H26", "length_angstrom": 1.100}
{"bond": "N11-H27", "length_angstrom": 1.014}
{"bond": "N12-H28", "length_angstrom": 1.010}
{"bond": "N12-H29", "length_angstrom": 1.015}
{"bond": "C13-H30", "length_angstrom": 1.093}
{"bond": "C13-H31", "length_angstrom": 1.094}
{"bond": "C14-H32", "length_angstrom": 1.096}
{"bond": "C15-H33", "length_angstrom": 1.093}
{"bond": "C15-H34", "length_angstrom": 1.090}
{"bond": "C16-H35", "length_angstrom": 1.098}
{"bond": "C16-H36", "length_angstrom": 1.090}
{"bond": "N17-H37", "length_angstrom": 1.012}
{"bond": "N17-H38", "length_angstrom": 1.011}

{"angle": "C1-C2-O3", "value_degrees": 123.7}
{"angle": "C1-C2-C4", "value_degrees": 117.5}
{"angle": "O3-C2-C4", "value_degrees": 118.7}
{"angle": "C2-C4-O5", "value_degrees": 110.9}
{"angle": "C2-C4-O6", "value_degrees": 103.8}
{"angle": "O5-C4-O6", "value_degrees": 113.1}
{"angle": "C4-O6-C7", "value_degrees": 112.9}
{"angle": "O6-C7-O8", "value_degrees": 110.9}
{"angle": "O6-C7-C14", "value_degrees": 107.5}
{"angle": "O8-C7-C14", "value_degrees": 111.8}
{"angle": "C7-O8-C9", "value_degrees": 113.4}
{"angle": "O8-C9-C10", "value_degrees": 111.5}
{"angle": "C9-C10-N11", "value_degrees": 109.3}
{"angle": "C9-C10-C13", "value_degrees": 109.5}